Heats of reaction, calculated (isolated molecules, 298.15 K, machine-learned potential, ±0.04 eV)

{"reaction": "COOc1ccc(O)cc1 + O[N+](=O)[O-] (nitric acid) = COOc1ccc(O)c([N+](=O)[O-])c1 + O (water)", "delta_h_ev": -1.462}
{"reaction": "COOc1ccc(O)cc1 + ClCl (chlorine) = COOc1ccc(O)c(Cl)c1 + Cl (hydrogen chloride)", "delta_h_ev": -1.327}
{"reaction": "COP(=O)(OC)Oc1ccc(O)cc1 + O[N+](=O)[O-] (nitric acid) = COP(=O)(OC)Oc1ccc(O)cc1[N+](=O)[O-] + O (water)", "delta_h_ev": -1.112}
{"reaction": "COP(=O)(OC)Oc1ccc(O)cc1 + ClCl (chlorine) = COP(=O)(OC)Oc1ccc(O)cc1Cl + Cl (hydrogen chloride)", "delta_h_ev": -1.192}
{"reaction": "COP(=O)(OC)Oc1ccc(SC)cc1 + ClCl (chlorine) = COP(=O)(OC)Oc1ccc(SCCl)cc1 + Cl (hydrogen chloride)", "delta_h_ev": -1.153}
{"reaction": "COP(=O)(OC)Oc1ccc(SC)cc1 + O[N+](=O)[O-] (nitric acid) = COP(=O)(OC)Oc1ccc(SC)cc1[N+](=O)[O-] + O (water)", "delta_h_ev": -1.108}
{"reaction": "COP(=O)(OC)c1ccc(CO)cc1 + ClCl (chlorine) = COP(=O)(OC)c1ccc(C(O)Cl)cc1 + Cl (hydrogen chloride)", "delta_h_ev": -1.420}
{"reaction": "COP(=O)(OC)c1ccc(CO)cc1 + O (water) = CO (methanol) + COP(=O)(O)c1ccc(CO)cc1", "delta_h_ev": 0.148}